Calculated conformers (isolated molecules, atoms numbered as in the SMILES, hydrogens last, machine-learned potential, ±0.004 eV)

COC(CCN)(CC(=O)O)OC:

{"conformer": "1", "shape": "C1-O2-C3-C4 -176°; O2-C3-C4-C5 69°; C3-C4-C5-N6 -174°; C4-C5-N6-H20 69°; O2-C3-C7-C8 74°; hydrogen bond O10-H···O11 1.74 Å", "relative_energy_ev": 0.000}
{"conformer": "2", "shape": "C1-O2-C3-C4 178°; O2-C3-C4-C5 72°; C3-C4-C5-N6 -68°; C4-C5-N6-H20 45°; O2-C3-C7-C8 179°; hydrogen bond N6-H···O2 2.27 Å", "relative_energy_ev": 0.003}
{"conformer": "3", "shape": "C1-O2-C3-C4 57°; O2-C3-C4-C5 -95°; C3-C4-C5-N6 -81°; C4-C5-N6-H20 -172°; O2-C3-C7-C8 -69°; hydrogen bond N6-H···O11 2.25 Å; hydrogen bond O10-H···O2 1.83 Å", "relative_energy_ev": 0.039}
{"conformer": "4", "shape": "C1-O2-C3-C4 -179°; O2-C3-C4-C5 -65°; C3-C4-C5-N6 171°; C4-C5-N6-H20 58°; O2-C3-C7-C8 50°", "relative_energy_ev": 0.055}
{"conformer": "5", "shape": "C1-O2-C3-C4 -180°; O2-C3-C4-C5 65°; C3-C4-C5-N6 -177°; C4-C5-N6-H20 60°; O2-C3-C7-C8 96°", "relative_energy_ev": 0.063}

COC(=O)c1occ(CNc2ccc(N)cc2P(C)C)c1N:

{"conformer": "1", "shape": "C1-O2-C3-O4 0°; O2-C3-C5-O6 1°; C7-C8-C9-N10 122°; C8-C9-N10-C11 -177°; C9-N10-C11-C12 -18°; hydrogen bond N22-H···O4 2.26 Å", "relative_energy_ev": 0.000}
{"conformer": "2", "shape": "C1-O2-C3-O4 0°; O2-C3-C5-O6 1°; C7-C8-C9-N10 140°; C8-C9-N10-C11 -82°; C9-N10-C11-C12 21°; hydrogen bond N22-H···O4 2.25 Å", "relative_energy_ev": 0.025}
{"conformer": "3", "shape": "C1-O2-C3-O4 0°; O2-C3-C5-O6 0°; C7-C8-C9-N10 -126°; C8-C9-N10-C11 49°; C9-N10-C11-C12 40°; hydrogen bond N22-H···O4 2.18 Å", "relative_energy_ev": 0.043}
{"conformer": "4", "shape": "C1-O2-C3-O4 0°; O2-C3-C5-O6 1°; C7-C8-C9-N10 127°; C8-C9-N10-C11 178°; C9-N10-C11-C12 -64°; hydrogen bond N22-H···O4 2.27 Å", "relative_energy_ev": 0.072}
{"conformer": "5", "shape": "C1-O2-C3-O4 0°; O2-C3-C5-O6 179°; C7-C8-C9-N10 -127°; C8-C9-N10-C11 73°; C9-N10-C11-C12 -85°", "relative_energy_ev": 0.133}

CSc1cccc(B(O)O)c1N:

{"conformer": "1", "shape": "C1-S2-C3-C4 106°; C6-C7-B8-O9 163°; C7-B8-O9-H19 180°; C7-B8-O10-H20 -5°; C7-C11-N12-H21 20°; hydrogen bond N12-H···O9 1.99 Å", "relative_energy_ev": 0.000}
{"conformer": "2", "shape": "C1-S2-C3-C4 -106°; C6-C7-B8-O9 6°; C7-B8-O9-H19 -179°; C7-B8-O10-H20 180°; C7-C11-N12-H21 -158°; hydrogen bond N12-H···O10 2.00 Å", "relative_energy_ev": 0.111}

N#CC1=C[C@H]1c1ccccc1:

{"conformer": "1", "shape": "C4-C5-C6-C7 -147°", "relative_energy_ev": 0.000}
{"conformer": "2", "shape": "C4-C5-C6-C7 -63°", "relative_energy_ev": 0.102}

N#Cc1ccc([C@H](C(N)=O)c2ccccc2)cc1:

{"conformer": "1", "shape": "C5-C6-C7-C8 -159°; C6-C7-C8-N9 -106°; C7-C8-N9-H22 -12°; C6-C7-C11-C12 37°", "relative_energy_ev": 0.000}
{"conformer": "2", "shape": "C5-C6-C7-C8 -112°; C6-C7-C8-N9 140°; C7-C8-N9-H22 10°; C6-C7-C11-C12 -85°", "relative_energy_ev": 0.020}
{"conformer": "3", "shape": "C5-C6-C7-C8 -46°; C6-C7-C8-N9 156°; C7-C8-N9-H22 167°; C6-C7-C11-C12 73°", "relative_energy_ev": 0.027}
{"conformer": "4", "shape": "C5-C6-C7-C8 -151°; C6-C7-C8-N9 110°; C7-C8-N9-H22 -3°; C6-C7-C11-C12 -124°", "relative_energy_ev": 0.036}

CC(C)C/C=N/CS(C)(=O)=O:

{"conformer": "1", "shape": "C1-C2-C4-C5 174°; C2-C4-C5-N6 117°; C5-N6-C7-S8 100°; N6-C7-S8-C9 57°", "relative_energy_ev": 0.000}
{"conformer": "2", "shape": "C1-C2-C4-C5 59°; C2-C4-C5-N6 108°; C5-N6-C7-S8 96°; N6-C7-S8-C9 57°", "relative_energy_ev": 0.027}
{"conformer": "3", "shape": "C1-C2-C4-C5 66°; C2-C4-C5-N6 -116°; C5-N6-C7-S8 110°; N6-C7-S8-C9 58°", "relative_energy_ev": 0.047}